Heats of reaction (computed, isolated molecules, 298.15 K, machine-learned potential, ±3 kJ/mol)

| reaction | type | reaction enthalpy (kJ/mol) |
| --- | --- | --- |
| CC(=O)NCC=NCC(N)=O + [H][H] (hydrogen) → CC(=O)NCCNCC(N)=O | hydrogenation of the C=N bond | -85 |
| CC(=O)NCC=NCC1CC1 + ClCl (chlorine) → CC(=O)NCC=NC(Cl)C1CC1 + Cl (hydrogen chloride) | chlorination of a saturated carbon | -128 |
| CC(=O)NCC=NCCN + O (water) → CC(=O)O (acetic acid) + NCC=NCCN | hydrolysis of the C(=O)-N bond | 30 |
| CC(=O)NCC=NCCO + ClCl (chlorine) → O=C(CCl)NCC=NCCO + Cl (hydrogen chloride) | chlorination of a saturated carbon | -107 |
| CC(=O)NCC=NCF + C (methane) → CC (ethane) + O=CNCC=NCF | exchange of groups with methane | 37 |